**Enthalpies of isomers (calculated, isolated molecules, 298.15 K, machine-learned potential, ±1.3 kJ/mol)**

C7H10O

isomer: ΔH relative to the lowest isomer listed (kJ/mol)
C=C(C)CC#CCO: 79
CC(=C=O)C1CCC1: 7
C=CC#CCCOC: 115
O=C=CCC1CCC1: 9
CCCC#CC(C)=O: 7
CCC#CCC(C)=O: 0

C10H11NOS

C[S@@](=O)/C=C/C=C\c1ccncc1: 10
C[S@@](=O)/C=C/C=C/c1ccncc1: 0
C[S@@](=O)/C=C\C=C/c1ccncc1: 21
C[S@@](=O)/C=C\C=C\c1ccncc1: 8